Computed geometry (isolated molecules, Å, at the energy minimum)

19
C7H8FNS2
H 2.859 1.062 1.496
H -3.881 -0.749 -0.356
C 1.862 1.056 1.077
C 0.899 1.946 1.523
C -0.623 0.942 -0.038
H 2.476 -1.376 -1.457
S -2.211 0.851 -0.805
N 1.641 0.150 0.120
H 1.129 2.663 2.297
S 0.130 -1.061 -1.732
C 1.629 -2.026 -1.655
C 0.435 0.100 -0.428
H -2.953 -0.403 1.117
H -1.160 2.545 1.265
H 1.715 -2.530 -2.616
F 1.577 -2.985 -0.665
C -0.367 1.881 0.952
H -2.273 -1.472 -0.145
C -2.884 -0.594 0.050
SMILES: CSc1cccnc1SCF

13
C3H6N2O2
C -0.492 -0.346 -0.539
H -2.074 1.059 -1.025
H -0.511 1.393 0.555
H 2.889 -0.596 1.303
H -2.600 -0.535 -0.467
H -1.935 -0.361 -2.090
H 1.697 -1.250 0.174
N 2.011 -0.545 0.822
N 0.025 0.569 0.344
C -1.860 -0.006 -1.067
C 1.247 0.535 1.053
O 0.086 -1.369 -0.860
O 1.517 1.453 1.798
SMILES: CC(=O)NC(N)=O

22
C8H11ClO2
H 0.025 2.043 -1.606
H -1.529 -1.697 1.344
C -0.254 0.261 -0.444
H -0.764 0.737 -2.461
C 1.757 1.282 -3.594
O -1.061 0.869 2.976
Cl -1.030 -3.589 3.450
C 1.336 0.523 -2.364
C -0.779 -1.299 2.031
O 1.990 -0.385 -1.905
H -0.592 1.976 0.744
C -0.814 0.214 1.980
C -1.038 -1.802 3.433
H 1.934 2.327 -3.338
H -2.005 -1.481 3.802
H -0.272 -1.471 4.125
H 0.961 1.262 -4.338
H -0.192 -0.819 -0.466
H 0.188 -1.653 1.672
C -0.545 0.895 0.696
C 0.023 0.959 -1.732
H 2.662 0.847 -4.005
SMILES: CC(=O)C/C=C/C(=O)CCCl